# Enthalpies of isomers of C11H10BrFO (calculated, gas phase, 298.15 K, ±1 kJ/mol)

isomer: relative enthalpy (kJ/mol)
- C=CO[C@H](Br)/C=C\c1ccc(F)cc1: 4
- C=CO[C@H](Br)/C=C/c1ccc(F)cc1: 0